Calculated conformers (isolated molecules, atoms numbered as in the SMILES, hydrogens last, machine-learned potential, ±0.1 kcal/mol)

CC(C)[C@@H]1CO[C@H](S(C)(=O)=O)C1

conformer: shape | relative energy (kcal/mol)
- 1: C1-C2-C4-C5 178°; O6-C7-S8-C9 56° | 0.00
- 2: C1-C2-C4-C5 -179°; O6-C7-S8-C9 55° | 1.48
- 3: C1-C2-C4-C5 -60°; O6-C7-S8-C9 -50° | 3.64
- 4: C1-C2-C4-C5 177°; O6-C7-S8-C9 179° | 4.38
- 5: C1-C2-C4-C5 60°; O6-C7-S8-C9 -50° | 5.14

C[C@@H]1C[C@H](C(N)=O)CO1

- 1: C3-C4-C5-N6 -67°; C4-C5-N6-H17 -175°; hydrogen bond N6-H···O9 2.15 Å | 0.00
- 2: C3-C4-C5-N6 130°; C4-C5-N6-H17 -179° | 2.08
- 3: C3-C4-C5-N6 133°; C4-C5-N6-H17 -3° | 2.19
- 4: C3-C4-C5-N6 131°; C4-C5-N6-H17 179° | 2.21
- 5: C3-C4-C5-N6 94°; C4-C5-N6-H17 -6° | 2.28

C[C@@H]1C[C@@H](C2CC2)CO1

- 1: C3-C4-C5-C6 -159° | 0.00
- 2: C3-C4-C5-C6 -85° | 0.13
- 3: C3-C4-C5-C6 161° | 0.41
- 4: C3-C4-C5-C6 -39° | 0.50
- 5: C3-C4-C5-C6 143° | 1.43

C[C@@H]1C[C@H](Cl)CO1

- 1: differs in other angles | 0.00
- 2: differs in other angles | 0.18